Tautomeric equilibria (computed, isolated molecules, 298.15 K, ±0.03 eV)

{"tautomer_a": "C=C1C=CC(C(O)=CC(O)=CC(F)F)C=C1", "tautomer_b": "Cc1ccc(C(O)=CC(=O)CC(F)F)cc1", "delta_h_a_to_b_ev": -2.039, "delta_g_a_to_b_ev": -2.069}
{"tautomer_a": "C=C1C=CC(C(=O)CC(=O)CC(F)F)C=C1", "tautomer_b": "Cc1ccc(C(O)=CC(=O)CC(F)F)cc1", "delta_h_a_to_b_ev": -1.481, "delta_g_a_to_b_ev": -1.493}
{"tautomer_a": "Cc1ccc(C(=O)CC(=O)CC(F)F)cc1", "tautomer_b": "Cc1ccc(C(O)=CC(=O)CC(F)F)cc1", "delta_h_a_to_b_ev": -0.156, "delta_g_a_to_b_ev": -0.121}
{"tautomer_a": "Cc1ccc(C(=O)CC(O)=CC(F)F)cc1", "tautomer_b": "Cc1ccc(C(O)=CC(=O)CC(F)F)cc1", "delta_h_a_to_b_ev": -0.497, "delta_g_a_to_b_ev": -0.480}
{"tautomer_a": "Cc1ccc(C=C(O)CC(N)=O)cc1", "tautomer_b": "Cc1ccc(CC(=O)C=C(N)O)cc1", "delta_h_a_to_b_ev": -0.092, "delta_g_a_to_b_ev": -0.073}
{"tautomer_a": "Cc1ccc(CC(=O)CC(N)=O)cc1", "tautomer_b": "Cc1ccc(CC(=O)C=C(N)O)cc1", "delta_h_a_to_b_ev": 0.172, "delta_g_a_to_b_ev": 0.210}
{"tautomer_a": "Cc1ccc(CC(O)=CC(=N)O)cc1", "tautomer_b": "Cc1ccc(CC(=O)C=C(N)O)cc1", "delta_h_a_to_b_ev": -0.421, "delta_g_a_to_b_ev": -0.431}
{"tautomer_a": "Cc1ccc(CC(=O)CC(=N)O)cc1", "tautomer_b": "Cc1ccc(CC(=O)C=C(N)O)cc1", "delta_h_a_to_b_ev": -0.372, "delta_g_a_to_b_ev": -0.353}
{"tautomer_a": "Cc1ccc(CC(O)=CC(=O)C2CO2)cc1", "tautomer_b": "Cc1ccc(CC(=O)C=C(O)C2CO2)cc1", "delta_h_a_to_b_ev": 0.041, "delta_g_a_to_b_ev": 0.039}
{"tautomer_a": "Cc1ccc(C=C(O)C=C(O)C2CO2)cc1", "tautomer_b": "Cc1ccc(CC(=O)C=C(O)C2CO2)cc1", "delta_h_a_to_b_ev": -0.555, "delta_g_a_to_b_ev": -0.556}
{"tautomer_a": "Cc1ccc(CC(=O)CC(=O)C2CO2)cc1", "tautomer_b": "Cc1ccc(CC(=O)C=C(O)C2CO2)cc1", "delta_h_a_to_b_ev": -0.054, "delta_g_a_to_b_ev": -0.036}
{"tautomer_a": "Cc1ccc(CC(=O)CC(O)=C2CO2)cc1", "tautomer_b": "Cc1ccc(CC(=O)C=C(O)C2CO2)cc1", "delta_h_a_to_b_ev": -0.977, "delta_g_a_to_b_ev": -0.939}